# Enthalpies of isomers (calculated, gas phase, 298.15 K)

## C3H6O4S (±0.18 kcal/mol)

isomer	relative enthalpy (kcal/mol)
CS(=O)(=O)/C=C/OO	0.0
CS(=O)(=O)/C=C\OO	1.5

## C9H14BN3O5S (±0.3 kcal/mol)

isomer	relative enthalpy (kcal/mol)
CS(=O)(=O)c1c(NN)cccc1B(O)OC/C=N/O	0.0
CS(=O)(=O)c1c(NN)cccc1B(O)OC/C=N\O	0.7

## C2H5BrO4S (±0.4 kcal/mol)

isomer	relative enthalpy (kcal/mol)
O=S(=O)(O)OCCBr	0.0
COS(=O)(=O)OCBr	12.2

## C11H15NO (±0.2 kcal/mol)

isomer	relative enthalpy (kcal/mol)
C/N=C(\CCc1ccccc1)OC	0.0
C/N=C(/CCc1ccccc1)OC	4.7

## C4H8BrNO (±0.3 kcal/mol)

isomer	relative enthalpy (kcal/mol)
C[C@@H](Br)CC(N)=O	0.0
CN(C)[C@@H]1O[C@H]1Br	57.5
COC[C@@H]1N[C@H]1Br	59.0
COC[N@@]1C[C@@H]1Br	62.6

## C7H12O2S (±0.5 kcal/mol)

isomer	relative enthalpy (kcal/mol)
O=C(O)[C@H]1CC[C@H](S)CC1	0.0
C=CCC(=O)SCCCO	33.9
C[C@@H]1CC[C@H]([S@@](C)=O)C1=O	35.0
C=CCCSCC(=O)OC	36.2
C=CC[C@@H](O)CC(=O)CS	39.5
C[S@@](=O)C1=CCC[C@H]1CO	50.0
C=CCCOC(=S)COC	62.4
C[S@@](=O)[C@@H]1O[C@H]1C1CCC1	85.0

## C7H6O3 (±0.2 kcal/mol)

isomer	relative enthalpy (kcal/mol)
[O-]/[O+]=C\Oc1ccccc1	0.0
[O-]/[O+]=C/Oc1ccccc1	0.1

## C3H3NO (±0.15 kcal/mol)

isomer	relative enthalpy (kcal/mol)
N#C/C=C\O	0.0
N#C/C=C/O	2.4